**Reaction enthalpies from bond strengths (computed, isolated molecules, 298.15 K, bond dissociation enthalpies in kJ/mol, ±2 kJ/mol)**

COCCC=C[N+](=O)[O-] + Cl -> CCl + O=[N+]([O-])C=CCCO: ΔH -7 kJ/mol
  broken: C-O in COCCC=C[N+](=O)[O-] 355, Cl-H in Cl 431
  formed: C-Cl in CCl 350, O-H in O=[N+]([O-])C=CCCO 443